Bond dissociation enthalpy by substituent (calculated, isolated molecules, 298.15 K, from a machine-learned potential, ±1.9 kJ/mol)

substituent: molecule, product, bond dissociation enthalpy (kJ/mol)
- hydroxymethyl: O=CCSSCCO, O=C[CH]SSCCO + [H], 368
- cyano: N#CCSSCC=O, N#CCSS[CH]C=O + [H], 366
- carbamoyl: NC(=O)CSSCC=O, NC(=O)CSS[CH]C=O + [H], 370
- H: CSSCC=O, CSS[CH]C=O + [H], 358
- methoxy: COCSSCC=O, COCSS[CH]C=O + [H], 368